Relaxed molecules, calculated positions (Å). Atoms in no particular order

atom,x (Å),y (Å),z (Å)
H1,-1.67,0.86,-1.21
C2,-1.81,0.43,-0.22
H3,-1.73,2.24,0.95
C4,0.24,1.81,0.37
O5,-1.37,-3.16,-0.05
H6,2.01,2.82,1.04
N7,-2.06,-1.94,-0.05
C8,2.05,-1.46,-1.70
H9,0.60,3.00,2.12
H10,-2.88,0.36,-0.03
C11,-1.26,-0.96,-0.20
C12,1.14,2.32,1.46
H13,-1.06,0.85,1.78
H14,2.49,-0.51,-1.40
H15,-2.08,-3.79,0.09
O16,0.96,-1.00,0.65
C17,-1.13,1.34,0.80
O18,0.62,-1.41,-1.53
H19,2.46,-2.27,-1.10
H20,1.46,1.47,2.06
O21,0.59,1.78,-0.79
H22,2.21,-1.65,-2.76
C23,0.23,-1.14,-0.30

SMILES: COC(=O)/C(CCC(C)=O)=N\O


atom,x (Å),y (Å),z (Å)
H1,-2.58,-1.98,-1.25
H2,-1.23,0.43,-2.50
O3,-2.60,-0.17,-0.40
C4,-0.63,1.46,2.37
Cl5,3.39,-0.72,-3.37
H6,2.55,-2.55,-1.37
H7,-2.71,1.54,0.64
H8,-1.79,-1.92,0.33
H9,-0.44,-0.44,1.26
H10,0.91,2.46,1.14
H11,0.37,-2.81,-0.22
C12,-0.58,-1.21,-1.29
C13,-0.41,-0.22,-2.26
H14,2.77,2.21,2.68
C15,0.76,1.97,2.10
C16,-1.05,0.44,1.35
H17,-0.65,1.03,3.38
C18,0.49,-2.05,-0.98
C19,-2.11,0.65,0.56
C20,1.86,-0.91,-2.58
C21,0.81,-0.07,-2.90
H22,1.67,1.34,3.89
C23,-1.91,-1.39,-0.62
C24,1.72,-1.91,-1.62
H25,0.95,0.70,-3.65
H26,-1.33,2.29,2.37
C27,1.79,1.83,2.93

SMILES: C=CC/C=C/OCc1ccc(Cl)cc1


atom,x (Å),y (Å),z (Å)
N1,-1.34,0.16,1.56
S2,1.25,-0.65,1.41
C3,-0.35,-0.22,0.84
C4,0.35,0.58,-1.41
H5,-1.85,0.49,3.32
H6,-1.62,-0.03,-0.82
H7,1.86,0.81,-2.87
C8,1.21,0.13,-2.33
O9,-1.02,0.20,2.93
H10,0.96,-0.54,2.71
H11,1.27,-0.92,-2.57
H12,0.31,1.64,-1.18
C13,-0.58,-0.31,-0.64
H14,-0.44,-1.34,-0.96

SMILES: C=CC/C(S)=N/O